# Conformers (calculated, gas phase, atoms numbered as in the SMILES, hydrogens last, ±0.4 kJ/mol)

## CC(C)(C)/C=C\CC=O

conformer	shape	relative energy (kJ/mol)
1	C1-C2-C5-C6 -68°; C5-C6-C7-C8 -104°; C6-C7-C8-O9 130°	0.00
2	C1-C2-C5-C6 -65°; C5-C6-C7-C8 -106°; C6-C7-C8-O9 -116°	0.44
3	C1-C2-C5-C6 16°; C5-C6-C7-C8 -176°; C6-C7-C8-O9 2°	1.92
4	C1-C2-C5-C6 0°; C5-C6-C7-C8 180°; C6-C7-C8-O9 0°	1.92
5	C1-C2-C5-C6 -120°; C5-C6-C7-C8 120°; C6-C7-C8-O9 -3°	3.63

## N[C@H]1C(=O)NC(=O)[C@@H]1C1CC1

conformer	shape	relative energy (kJ/mol)
1	H12-N1-C2-C3 61°; C6-C8-C9-C10 159°	0.00
2	H12-N1-C2-C3 46°; C6-C8-C9-C10 -78°	1.41
3	H12-N1-C2-C3 -61°; C6-C8-C9-C10 154°	11.13
4	H12-N1-C2-C3 -64°; C6-C8-C9-C10 39°	12.55
5	H12-N1-C2-C3 -53°; C6-C8-C9-C10 -75°	13.89

## COC(=O)c1cc(S(=O)(=O)[C@H](Cl)C=O)c(O)cc1OC(F)(F)F

conformer	shape	relative energy (kJ/mol)
1	C1-O2-C3-O4 2°; O2-C3-C5-C6 -162°; C6-C7-S8-O9 31°; C7-S8-C11-Cl12 -57°; S8-C11-C13-O14 -114°; hydrogen bond O16-H···O10 1.80 Å	0.00
2	C1-O2-C3-O4 -1°; O2-C3-C5-C6 -11°; C6-C7-S8-O9 -29°; C7-S8-C11-Cl12 57°; S8-C11-C13-O14 121°; hydrogen bond O16-H···O10 1.82 Å	0.34
3	C1-O2-C3-O4 2°; O2-C3-C5-C6 -165°; C6-C7-S8-O9 155°; C7-S8-C11-Cl12 -173°; S8-C11-C13-O14 -99°; hydrogen bond O16-H···O9 1.82 Å	2.32
4	C1-O2-C3-O4 -1°; O2-C3-C5-C6 -21°; C6-C7-S8-O9 164°; C7-S8-C11-Cl12 -57°; S8-C11-C13-O14 -114°; hydrogen bond O16-H···O9 1.80 Å	2.52
5	C1-O2-C3-O4 2°; O2-C3-C5-C6 -168°; C6-C7-S8-O9 -168°; C7-S8-C11-Cl12 -176°; S8-C11-C13-O14 -92°; hydrogen bond O16-H···O9 1.79 Å	2.85

## CN(CF)[C@H]1C[C@@H]2[C@H]1CCN[C@H]2C(F)F

conformer	shape	relative energy (kJ/mol)
1	C1-N2-C3-F4 -65°; C1-N2-C5-C6 -175°; N11-C12-C13-F14 -48°	0.00
2	C1-N2-C3-F4 -64°; C1-N2-C5-C6 -177°; N11-C12-C13-F14 179°	7.05
3	C1-N2-C3-F4 72°; C1-N2-C5-C6 -175°; N11-C12-C13-F14 -53°	15.74
4	C1-N2-C3-F4 63°; C1-N2-C5-C6 59°; N11-C12-C13-F14 173°	17.34

## CN(CF)[C@H]1C[C@@H]2[C@H]1CCN[C@@H]2C(F)F

conformer	shape	relative energy (kJ/mol)
1	C1-N2-C3-F4 -65°; C1-N2-C5-C6 -175°; N11-C12-C13-F14 178°	0.00
2	C1-N2-C3-F4 -72°; C1-N2-C5-C6 -45°; N11-C12-C13-F14 178°; C6 on C7 axial; C5 on C8 equatorial; C13 on C12 equatorial	19.04
3	C1-N2-C3-F4 -63°; C1-N2-C5-C6 -180°; N11-C12-C13-F14 -66°	23.97
4	C1-N2-C3-F4 -64°; C1-N2-C5-C6 -176°; N11-C12-C13-F14 171°	28.75
5	C1-N2-C3-F4 -64°; C1-N2-C5-C6 180°; N11-C12-C13-F14 59°	29.51

## CC(C)c1cc([N+](=O)[O-])no1

conformer	shape	relative energy (kJ/mol)
1	C1-C2-C4-C5 9°; C5-C6-N7-O8 1°	0.00
2	C1-C2-C4-C5 -118°; C5-C6-N7-O8 1°	1.45